# Bond dissociation enthalpies, computed (gas phase, 298.15 K, machine-learned potential, ±2 kJ/mol)

## N#CC(N)(CS)C(=O)O

{"bond": "C-C", "radicals_formed": "[C]#N + N[C](CS)C(=O)O", "bond_dissociation_enthalpy_kj_per_mol": 392}
{"bond": "C-N", "radicals_formed": "N#C[C](CS)C(=O)O + amino radical ([NH2])", "bond_dissociation_enthalpy_kj_per_mol": 309}
{"bond": "C-C", "radicals_formed": "N#C[C](N)C(=O)O + [CH2]S", "bond_dissociation_enthalpy_kj_per_mol": 244}
{"bond": "C-S", "radicals_formed": "[CH2]C(N)(C#N)C(=O)O + sulfanyl radical ([SH])", "bond_dissociation_enthalpy_kj_per_mol": 325}
{"bond": "C-C", "radicals_formed": "N#C[C](N)CS + O=[C]O", "bond_dissociation_enthalpy_kj_per_mol": 296}
{"bond": "C-O", "radicals_formed": "N#CC(N)([C]=O)CS + hydroxyl radical ([OH])", "bond_dissociation_enthalpy_kj_per_mol": 459}
{"bond": "N-H", "radicals_formed": "N#CC([NH])(CS)C(=O)O + hydrogen atom ([H])", "bond_dissociation_enthalpy_kj_per_mol": 437}
{"bond": "C-H", "radicals_formed": "N#CC(N)([CH]S)C(=O)O + hydrogen atom ([H])", "bond_dissociation_enthalpy_kj_per_mol": 395}
{"bond": "S-H", "radicals_formed": "N#CC(N)(C[S])C(=O)O + hydrogen atom ([H])", "bond_dissociation_enthalpy_kj_per_mol": 371}
{"bond": "O-H", "radicals_formed": "N#CC(N)(CS)C([O])=O + hydrogen atom ([H])", "bond_dissociation_enthalpy_kj_per_mol": 468}

## C=CCOC(C=C)CC(=O)O

{"bond": "C-C", "radicals_formed": "vinyl radical ([CH]=C) + [CH2]OC(C=C)CC(=O)O", "bond_dissociation_enthalpy_kj_per_mol": 408}
{"bond": "C-O", "radicals_formed": "allyl radical ([CH2]C=C) + C=CC([O])CC(=O)O", "bond_dissociation_enthalpy_kj_per_mol": 302}
{"bond": "C-O", "radicals_formed": "C=CC[O] + C=C[CH]CC(=O)O", "bond_dissociation_enthalpy_kj_per_mol": 304}
{"bond": "C-C", "radicals_formed": "C=CCO[CH]CC(=O)O + vinyl radical ([CH]=C)", "bond_dissociation_enthalpy_kj_per_mol": 407}
{"bond": "C-C", "radicals_formed": "C=C[CH]OCC=C + [CH2]C(=O)O", "bond_dissociation_enthalpy_kj_per_mol": 285}
{"bond": "C-C", "radicals_formed": "[CH2]C(C=C)OCC=C + O=[C]O", "bond_dissociation_enthalpy_kj_per_mol": 392}
{"bond": "C-O", "radicals_formed": "C=CCOC(C=C)C[C]=O + hydroxyl radical ([OH])", "bond_dissociation_enthalpy_kj_per_mol": 456}
{"bond": "C-H", "radicals_formed": "[CH]=CCOC(C=C)CC(=O)O + hydrogen atom ([H])", "bond_dissociation_enthalpy_kj_per_mol": 466}
{"bond": "C-H", "radicals_formed": "C=[C]COC(C=C)CC(=O)O + hydrogen atom ([H])", "bond_dissociation_enthalpy_kj_per_mol": 459}
{"bond": "C-H", "radicals_formed": "C=C[CH]OC(C=C)CC(=O)O + hydrogen atom ([H])", "bond_dissociation_enthalpy_kj_per_mol": 337}
{"bond": "C-H", "radicals_formed": "C=CCO[C](C=C)CC(=O)O + hydrogen atom ([H])", "bond_dissociation_enthalpy_kj_per_mol": 346}
{"bond": "C-H", "radicals_formed": "C=[C]C(CC(=O)O)OCC=C + hydrogen atom ([H])", "bond_dissociation_enthalpy_kj_per_mol": 458}
{"bond": "C-H", "radicals_formed": "[CH]=CC(CC(=O)O)OCC=C + hydrogen atom ([H])", "bond_dissociation_enthalpy_kj_per_mol": 466}
{"bond": "C-H", "radicals_formed": "C=CCOC([CH]C(=O)O)C=C + hydrogen atom ([H])", "bond_dissociation_enthalpy_kj_per_mol": 401}
{"bond": "O-H", "radicals_formed": "C=CCOC(C=C)CC([O])=O + hydrogen atom ([H])", "bond_dissociation_enthalpy_kj_per_mol": 458}

## O=CC1CCN(Br)C(=O)C1

{"bond": "C-C", "radicals_formed": "formyl radical ([CH]=O) + O=C1C[CH]CCN1Br", "bond_dissociation_enthalpy_kj_per_mol": 341}
{"bond": "Br-N", "radicals_formed": "O=CC1CC[N]C(=O)C1 + bromine atom ([Br])", "bond_dissociation_enthalpy_kj_per_mol": 225}
{"bond": "C-H", "radicals_formed": "O=[C]C1CCN(Br)C(=O)C1 + hydrogen atom ([H])", "bond_dissociation_enthalpy_kj_per_mol": 376}
{"bond": "C-H", "radicals_formed": "O=C[C]1CCN(Br)C(=O)C1 + hydrogen atom ([H])", "bond_dissociation_enthalpy_kj_per_mol": 365}
{"bond": "C-H", "radicals_formed": "O=CC1[CH]CN(Br)C(=O)C1 + hydrogen atom ([H])", "bond_dissociation_enthalpy_kj_per_mol": 420}
{"bond": "C-H", "radicals_formed": "O=CC1C[CH]N(Br)C(=O)C1 + hydrogen atom ([H])", "bond_dissociation_enthalpy_kj_per_mol": 389}
{"bond": "C-H", "radicals_formed": "O=CC1[CH]C(=O)N(Br)CC1 + hydrogen atom ([H])", "bond_dissociation_enthalpy_kj_per_mol": 396}